# Computed reaction enthalpies from bond strengths (isolated molecules, 298.15 K, bond dissociation enthalpies in kcal/mol, from a machine-learned potential, ±0.5 kcal/mol)

COCCC=C=CC(=O)OC + N (ammonia) → COC(=O)C=C=CCN + COC (dimethyl ether): ΔH 11.7 kcal/mol
  broken: C-C in COCCC=C=CC(=O)OC 74.5, N-H in N (ammonia) 107.2
  formed: C-N in COC(=O)C=C=CCN 73.9, C-H in COC (dimethyl ether) 96.1